**Computed conformers (isolated molecules, atoms numbered as in the SMILES, hydrogens last, machine-learned potential, ±0.1 kcal/mol)**

CO[C@H]1CC[C@@H](c2ccccc2)C1:

| conformer | shape | energy above the lowest (kcal/mol) |
| --- | --- | --- |
| 1 | C1-O2-C3-C4 169°; C5-C6-C7-C8 -116° | 0.00 |
| 2 | C1-O2-C3-C4 78°; C5-C6-C7-C8 66° | 0.13 |
| 3 | C1-O2-C3-C4 174°; C5-C6-C7-C8 57° | 0.73 |
| 4 | C1-O2-C3-C4 173°; C5-C6-C7-C8 -173° | 1.45 |
| 5 | C1-O2-C3-C4 72°; C5-C6-C7-C8 -125° | 1.68 |

C1=C[C@H]2C(=C1)C=C[C@@H]2C1CCC1:

| conformer | shape | energy above the lowest (kcal/mol) |
| --- | --- | --- |
| 1 | C7-C8-C9-C10 71° | 0.00 |
| 2 | C7-C8-C9-C10 74° | 0.72 |
| 3 | C7-C8-C9-C10 -70° | 1.32 |

CC(=O)Nc1cc(N(C)C)n[nH]1:

| conformer | shape | energy above the lowest (kcal/mol) |
| --- | --- | --- |
| 1 | C1-C2-N4-C5 -179°; C2-N4-C5-C6 178°; C6-C7-N8-C9 -165°; hydrogen bond N12-H···O3 2.08 Å | 0.00 |
| 2 | C1-C2-N4-C5 10°; C2-N4-C5-C6 92°; C6-C7-N8-C9 -29° | 4.34 |
| 3 | C1-C2-N4-C5 177°; C2-N4-C5-C6 2°; C6-C7-N8-C9 -29° | 4.74 |
| 4 | C1-C2-N4-C5 0°; C2-N4-C5-C6 0°; C6-C7-N8-C9 -165° | 6.15 |

ClBCc1ccccc1:

| conformer | shape | energy above the lowest (kcal/mol) |
| --- | --- | --- |
| 1 | Cl1-B2-C3-C4 98°; B2-C3-C4-C5 90° | 0.00 |
| 2 | Cl1-B2-C3-C4 0°; B2-C3-C4-C5 -89° | 0.28 |
| 3 | Cl1-B2-C3-C4 180°; B2-C3-C4-C5 -89° | 0.72 |